Enthalpies of isomers of C8H14O5S, computed (gas phase, 298.15 K, machine-learned potential, ±3 kJ/mol)

| isomer | enthalpy above the lowest of these (kJ/mol) |
| --- | --- |
| CS(=O)(=O)O[C@@H]1CCC[C@@H](C(=O)O)C1 | 0 |
| CS(=O)(=O)[C@@H]1CC[C@@H](O)C[C@H]1C(=O)O | 23 |
| COC(=O)[C@@H]1CCC[C@@H]1OS(C)(=O)=O | 65 |